Calculated vibrations of C=C[C@H](N/C=C/F)C(F)F, C6H8F3N (gas phase, harmonic)

Vibrational wavenumbers, cm⁻¹: 57, 70, 84, 124, 153, 208, 231, 288, 339, 370, 393, 468, 556, 602, 631, 675, 768, 805, 889, 920, 954, 993, 1014, 1056, 1124, 1161, 1169, 1196, 1234, 1299, 1317, 1322, 1340, 1347, 1400, 1409, 1466, 1519, 1694, 1741, 3056, 3118, 3143, 3168, 3201, 3240, 3249, 3575
Zero-point energy: 359.7 kJ/mol
Entropy at 298.15 K (vibrations below 60 cm^-1 counted as 60): 426.6 J/(mol K)
Rotational constants (GHz): 2.310, 0.685, 0.590